## Conformers of CC(=O)NCNC(=O)NCCN (computed, gas phase, atoms numbered as in the SMILES, hydrogens last, from a machine-learned potential, ±0.4 kJ/mol)

conformer  shape                                                                                                                       relative energy (kJ/mol)
1          C1-C2-N4-C5 -171°; C2-N4-C5-N6 67°; N4-C5-N6-C7 66°; C5-N6-C7-O8 12°; N6-C7-N9-C10 -166°                                    0.0
2          C1-C2-N4-C5 174°; C2-N4-C5-N6 -69°; N4-C5-N6-C7 -65°; C5-N6-C7-O8 -13°; N6-C7-N9-C10 168°                                   0.2
3          C1-C2-N4-C5 -172°; C2-N4-C5-N6 67°; N4-C5-N6-C7 65°; C5-N6-C7-O8 12°; N6-C7-N9-C10 -168°                                    7.6
4          C1-C2-N4-C5 -175°; C2-N4-C5-N6 62°; N4-C5-N6-C7 65°; C5-N6-C7-O8 16°; N6-C7-N9-C10 5°                                       11.1
5          C1-C2-N4-C5 170°; C2-N4-C5-N6 -97°; N4-C5-N6-C7 -56°; C5-N6-C7-O8 139°; N6-C7-N9-C10 162°; hydrogen bond N4-H···N12 2.15 Å  11.7